**Conformers, computed (isolated molecules, atoms numbered as in the SMILES, hydrogens last, from a machine-learned potential, ±0.4 kJ/mol)**

O=C(Nc1cnc2ccccc2c1)c1ncn[nH]1:

conformer: shape | energy above the lowest (kJ/mol)
1: O1-C2-N3-C4 0°; C2-N3-C4-C5 -179°; O1-C2-C14-N15 -180° | 0.00
2: O1-C2-N3-C4 0°; C2-N3-C4-C5 0°; O1-C2-C14-N15 180°; hydrogen bond N3-H···N15 2.30 Å | 6.67

CC(=O)CCCl:

1: C1-C2-C4-C5 180°; C2-C4-C5-Cl6 179° | 0.00
2: C1-C2-C4-C5 154°; C2-C4-C5-Cl6 -73° | 1.50
3: C1-C2-C4-C5 -42°; C2-C4-C5-Cl6 -60° | 5.87

CC(=O)N[C@@H]1N[C@H]1N(C)C:

1: C1-C2-N4-C5 -176°; C2-N4-C5-N6 154°; N6-C7-N8-C9 153° | 0.00
2: C1-C2-N4-C5 3°; C2-N4-C5-N6 154°; N6-C7-N8-C9 155° | 11.72
3: C1-C2-N4-C5 -5°; C2-N4-C5-N6 -71°; N6-C7-N8-C9 -82° | 12.28
4: C1-C2-N4-C5 174°; C2-N4-C5-N6 136°; N6-C7-N8-C9 161° | 13.21
5: C1-C2-N4-C5 178°; C2-N4-C5-N6 -174°; N6-C7-N8-C9 -70° | 15.92

FC(F)(F)N(Cc1ncccn1)c1ncon1:

1: F1-C2-N5-C6 -126°; C2-N5-C6-C7 -82°; N5-C6-C7-N8 5°; C2-N5-C13-N14 -17° | 0.00
2: F1-C2-N5-C6 146°; C2-N5-C6-C7 79°; N5-C6-C7-N8 19°; C2-N5-C13-N14 -177° | 2.49
3: F1-C2-N5-C6 31°; C2-N5-C6-C7 74°; N5-C6-C7-N8 -151°; C2-N5-C13-N14 -180° | 2.59

CN[C@@H]1[C@@H](OC(=O)c2cc(C(C)=O)ncn2)[C@@H](N(C)C)O[C@@H]1C:

1: C1-N2-C3-C4 -172°; C3-C4-O5-C6 -172°; C4-O5-C6-O7 7°; O5-C6-C8-C9 -180°; C9-C10-C11-C12 179° | 0.00
2: C1-N2-C3-C4 -174°; C3-C4-O5-C6 -170°; C4-O5-C6-O7 8°; O5-C6-C8-C9 -174°; C9-C10-C11-C12 -180° | 5.31
3: C1-N2-C3-C4 -68°; C3-C4-O5-C6 -88°; C4-O5-C6-O7 -1°; O5-C6-C8-C9 175°; C9-C10-C11-C12 180° | 7.86
4: C1-N2-C3-C4 -83°; C3-C4-O5-C6 -88°; C4-O5-C6-O7 -2°; O5-C6-C8-C9 -16°; C9-C10-C11-C12 177° | 12.98
5: C1-N2-C3-C4 27°; C3-C4-O5-C6 -169°; C4-O5-C6-O7 9°; O5-C6-C8-C9 31°; C9-C10-C11-C12 -179° | 15.54

CN[C@@H]1[C@@H](OC(=O)c2cc(C(C)=O)ncn2)[C@H](N(C)C)O[C@H]1C:

1: C1-N2-C3-C4 -70°; C3-C4-O5-C6 -167°; C4-O5-C6-O7 1°; O5-C6-C8-C9 -178°; C9-C10-C11-C12 -179° | 0.00
2: C1-N2-C3-C4 -70°; C3-C4-O5-C6 -167°; C4-O5-C6-O7 2°; O5-C6-C8-C9 13°; C9-C10-C11-C12 179° | 2.79
3: C1-N2-C3-C4 -66°; C3-C4-O5-C6 -142°; C4-O5-C6-O7 4°; O5-C6-C8-C9 171°; C9-C10-C11-C12 180° | 8.56
4: C1-N2-C3-C4 42°; C3-C4-O5-C6 -137°; C4-O5-C6-O7 3°; O5-C6-C8-C9 176°; C9-C10-C11-C12 -179° | 10.10
5: C1-N2-C3-C4 -172°; C3-C4-O5-C6 -112°; C4-O5-C6-O7 -2°; O5-C6-C8-C9 -1°; C9-C10-C11-C12 179° | 17.72